**Reaction enthalpies from bond strengths, calculated (isolated molecules, 298.15 K, bond dissociation enthalpies in kJ/mol, from a machine-learned potential, ±2 kJ/mol)**

NC(=O)CSCC(F)(F)F + C -> CCSCC(N)=O + FC(F)F
Broken: C-C in NC(=O)CSCC(F)(F)F 381.6, C-H in C 438.0
Formed: C-C in CCSCC(N)=O 349.0, C-H in FC(F)F 446.1
ΔH = 819.6 - 795.1 = 24.5 kJ/mol